Acidities of C=CC(O)C(=O)OCSC (computed, isolated molecules, 298.15 K, from a machine-learned potential, ±2 kJ/mol)

ion formed	atom	deprotonation enthalpy (kJ/mol)
C=C[C-](O)C(=O)OCSC	C	1455
C=CC([O-])C(=O)OCSC	O	1526